**Isomers (calculated, gas phase, 298.15 K)**

C8H14N2O3S (±3 kJ/mol)

isomer                                    ΔH relative to the lowest isomer listed (kJ/mol)
C[C@@H]1CC[C@]2(C(N)=O)C[C@]12S(N)(=O)=O  0.0
CNN[C@@H]1CSCO[C@@H]1C(=O)C(C)=O          211.4

C16H15FO (±1.2 kJ/mol)

isomer                       ΔH relative to the lowest isomer listed (kJ/mol)
Fc1ccc(/C=C\OCCc2ccccc2)cc1  0.0
Fc1ccc(/C=C/OCCc2ccccc2)cc1  4.5

C8H8F3N3O3S (±1.2 kJ/mol)

isomer                                ΔH relative to the lowest isomer listed (kJ/mol)
FC(F)(F)OC/C(=N\[C@@H]1CCSO1)c1ncno1  0.0
FC(F)(F)OC/C(=N/[C@@H]1CCSO1)c1ncno1  1.7

C5H9N3 (±1.5 kJ/mol)

isomer                ΔH relative to the lowest isomer listed (kJ/mol)
CC(C)c1cn[nH]n1       0.0
N#CC[C@@H]1C[N@@]1CN  76.9
C=CCN1CCN=N1          158.7

C17H22N4O (±1.3 kJ/mol)

isomer                                     ΔH relative to the lowest isomer listed (kJ/mol)
c1ccc2nc(NC[C@@]34NCCC[C@H]3CCCO4)ncc2c1   0.0
c1ccc2nc(NC[C@@]34NCCC[C@@H]3CCCO4)ncc2c1  4.1

C8H9FOS2 (±2 kJ/mol)

isomer             ΔH relative to the lowest isomer listed (kJ/mol)
OCSSCc1ccc(F)cc1   0.0
O=C(CCF)SCc1cccs1  12.3
O=C(Cc1cccs1)SCCF  15.1

C4H6N2O4 (±0.8 kJ/mol)

isomer                     ΔH relative to the lowest isomer listed (kJ/mol)
O=C(O)C/N=C/C[N+](=O)[O-]  0.0
O=C(O)C/N=C\C[N+](=O)[O-]  8.7

C10H21NOSi (±1 kJ/mol)

isomer                                 ΔH relative to the lowest isomer listed (kJ/mol)
CC(=O)N[C@@H]1CC[C@H]([Si](C)(C)C)C1   0.0
CC(=O)N[C@@H]1CC[C@@H]([Si](C)(C)C)C1  1.8